Acidities, calculated (isolated molecules, 298.15 K, machine-learned potential, ±0.5 kcal/mol):

**OC1CCC(F)CC1**

ion formed	atom	deprotonation enthalpy (kcal/mol)
[O-]C1CCC(F)CC1	O	369.3

**OC1CCC(c2ccccc2)CC1**

ion formed	atom	deprotonation enthalpy (kcal/mol)
[O-]C1CCC(c2ccccc2)CC1	O	370.8

**OCC1CCC(C(F)(F)F)CC1**

ion formed	atom	deprotonation enthalpy (kcal/mol)
[O-]CC1CCC(C(F)(F)F)CC1	O	368.9

**OCC1CCC(O)CC1**

ion formed	atom	deprotonation enthalpy (kcal/mol)
[O-]CC1CCC(O)CC1	O	366.3
[O-]C1CCC(CO)CC1	O	370.5

**SC1CCC(Cc2ccccc2)CC1**

ion formed	atom	deprotonation enthalpy (kcal/mol)
[S-]C1CCC(Cc2ccccc2)CC1	S	351.2

**C#CC1CCC(C(=O)OC)C1**

ion formed	atom	deprotonation enthalpy (kcal/mol)
C#CC1CC[C-](C(=O)OC)C1	C	367.5
[C-]#CC1CCC(C(=O)OC)C1	C	376.3

**C#CC1CCC(C(C)(C)C)C1**

ion formed	atom	deprotonation enthalpy (kcal/mol)
[C-]#CC1CCC(C(C)(C)C)C1	C	378.4

**C#CC1CCC(C(C)=O)C1**

ion formed	atom	deprotonation enthalpy (kcal/mol)
C#CC1CCC(C([CH2-])=O)C1	C	361.9
C#CC1CC[C-](C(C)=O)C1	C	363.9
[C-]#CC1CCC(C(C)=O)C1	C	372.6

**C#CC1CCC(C(F)(F)F)C1**

ion formed	atom	deprotonation enthalpy (kcal/mol)
[C-]#CC1CCC(C(F)(F)F)C1	C	372.8

**C#CC1CCC(C(N)=O)C1**

ion formed	atom	deprotonation enthalpy (kcal/mol)
C#CC1CCC(C([NH-])=O)C1	N	357.0
[C-]#CC1CCC(C(N)=O)C1	C	364.2
C#CC1CC[C-](C(N)=O)C1	C	370.7

**C#CC1CCC(C=C)C1**

ion formed	atom	deprotonation enthalpy (kcal/mol)
[C-]#CC1CCC(C=C)C1	C	377.1